Calculated isomers (gas phase, 298.15 K):

C10H13N (±0.9 kJ/mol)

isomer: ΔH relative to the lowest isomer listed (kJ/mol)
C/C(=C/CN)c1ccccc1: 0
C/C(=C\CN)c1ccccc1: 1

C2H6ClNO3S (±1.5 kJ/mol)

O=S(=O)(CCl)NCO: 0
O=S(=O)(CO)NCCl: 2

C10H18F2S (±1 kJ/mol)

CC(C)[C@@H]1CCCC[C@@]1(S)C(F)F: 0
CC(C)[C@@H]1CCCC[C@]1(S)C(F)F: 5

C11H7F2N3O2 (±3 kJ/mol)

O=Cc1c(F)ccnc1NC(=O)c1ccc(F)[nH]1: 0
O=[N+]([O-])c1ccc(-c2ccnc(C(F)F)n2)cc1: 236

C6H6N2O3 (±0.9 kJ/mol)

N#CCC(=O)/C=C\C[N+](=O)[O-]: 0
N#CCC(=O)/C=C/C[N+](=O)[O-]: 0

C6H9BO3 (±0.8 kJ/mol)

C=C/C=C(\B(O)O)C(C)=O: 0
C=C/C=C(/B(O)O)C(C)=O: 13